## Reaction enthalpies from bond strengths, calculated (gas phase, 298.15 K, bond dissociation enthalpies in kJ/mol, ±2 kJ/mol)

CCc1ccc2ccc(S)nc2c1 + ClCl (chlorine) → Cl (hydrogen chloride) + Sc1ccc2ccc(CCCl)cc2n1: ΔH -119.5 kJ/mol
  broken: H-C in CCc1ccc2ccc(S)nc2c1 425.2, Cl-Cl in ClCl (chlorine) 242.0
  formed: H-Cl in Cl (hydrogen chloride) 431.1, C-Cl in Sc1ccc2ccc(CCCl)cc2n1 355.6

C=CCC(N)[SiH3] + CCl (chloromethane) → C (methane) + C=CCC(N)([SiH3])Cl: ΔH -51.7 kJ/mol
  broken: H-C in C=CCC(N)[SiH3] 355.1, C-Cl in CCl (chloromethane) 349.7
  formed: H-C in C (methane) 438.0, C-Cl in C=CCC(N)([SiH3])Cl 318.5

CN(C)c1[nH]nnc1Cl + C (methane) → CC (ethane) + CNc1[nH]nnc1Cl: ΔH -19.0 kJ/mol
  broken: C-N in CN(C)c1[nH]nnc1Cl 271.3, C-H in C (methane) 438.0
  formed: C-C in CC (ethane) 376.5, N-H in CNc1[nH]nnc1Cl 351.8